Calculated proton affinities (isolated molecules, 298.15 K, machine-learned potential, ±2 kJ/mol):

NCC(Cl)CF

{"ion_formed": "[NH3+]CC(Cl)CF", "atom": "N", "proton_affinity_kj_per_mol": 908.2}

Nc1ccc(C2=CCC2)cc1

{"ion_formed": "[NH3+]c1ccc(C2=CCC2)cc1", "atom": "N", "proton_affinity_kj_per_mol": 887.6}